**Vibrations (calculated, gas phase, harmonic)**

**COC(=O)OB(O)[C@H]1OCN[C@]1(C)S(=O)(=O)[C@@H](/C=N\O)OC, C9H17BN2O9S**

Frequencies (harmonic, cm-1): 24, 42, 54, 63, 74, 82, 109, 115, 129, 143, 150, 158, 160, 167, 184, 190, 195, 212, 222, 231, 259, 268, 282, 287, 320, 344, 363, 371, 390, 416, 443, 454, 487, 525, 561, 582, 608, 639, 694, 723, 744, 759, 781, 808, 828, 856, 893, 898, 913, 943, 945, 955, 972, 1000, 1020, 1071, 1095, 1106, 1120, 1138, 1143, 1152, 1158, 1189, 1190, 1191, 1217, 1231, 1234, 1244, 1264, 1306, 1319, 1329, 1342, 1349, 1370, 1380, 1393, 1404, 1420, 1467, 1481, 1487, 1489, 1497, 1500, 1501, 1508, 1509, 1523, 1549, 1702, 1779, 2992, 3040, 3055, 3058, 3068, 3073, 3108, 3128, 3148, 3160, 3174, 3181, 3192, 3208, 3491, 3688, 3844
Zero-point energy: 188.7 kcal/mol
Entropy at 298.15 K (vibrations below 60 cm^-1 counted as 60): 669.3 J/(mol K)
Rotational constants (GHz): 0.329, 0.247, 0.187

**COC(=O)OB(O)N([C@H](COc1nc(F)no1)SC)C(F)(F)F, C8H10BF4N3O6S**

Frequencies (harmonic, cm-1): 12, 14, 33, 35, 50, 59, 74, 83, 88, 94, 121, 128, 147, 159, 161, 184, 189, 201, 222, 241, 250, 308, 322, 350, 367, 400, 407, 460, 468, 495, 547, 577, 611, 625, 652, 679, 695, 706, 740, 743, 762, 773, 779, 788, 822, 851, 932, 945, 966, 980, 984, 993, 1028, 1054, 1096, 1114, 1124, 1144, 1160, 1191, 1192, 1231, 1244, 1272, 1297, 1315, 1351, 1361, 1369, 1420, 1425, 1451, 1475, 1478, 1484, 1491, 1493, 1501, 1503, 1508, 1644, 1661, 1774, 3045, 3073, 3074, 3115, 3134, 3136, 3150, 3161, 3194, 3659
Zero-point energy: 138.5 kcal/mol
Entropy at 298.15 K (vibrations below 60 cm^-1 counted as 60): 679.5 J/(mol K)
Rotational constants (GHz): 0.470, 0.105, 0.101

**COC(=O)OB(O)N1SC[C@H](C(=O)OC)[C@@H]1Cl, C7H11BClNO6S**

Frequencies (harmonic, cm-1): 25, 42, 49, 57, 70, 79, 92, 112, 124, 150, 152, 180, 186, 201, 213, 249, 300, 315, 338, 355, 388, 442, 498, 506, 616, 636, 665, 692, 715, 722, 748, 772, 801, 819, 892, 923, 964, 972, 984, 1053, 1096, 1105, 1139, 1153, 1186, 1191, 1207, 1216, 1227, 1233, 1270, 1273, 1312, 1327, 1343, 1390, 1400, 1480, 1489, 1494, 1497, 1500, 1507, 1508, 1510, 1777, 1804, 3054, 3068, 3074, 3095, 3153, 3156, 3160, 3169, 3185, 3192, 3719
Zero-point energy: 128.3 kcal/mol
Entropy at 298.15 K (vibrations below 60 cm^-1 counted as 60): 589.5 J/(mol K)
Rotational constants (GHz): 0.606, 0.218, 0.176

**COC(=O)OB(O)N1c2ccc(P(C)C)cc2C[C@H]1C, C13H19BNO4P**

Frequencies (harmonic, cm-1): 24, 30, 48, 59, 67, 75, 98, 119, 134, 152, 174, 192, 197, 201, 212, 220, 229, 236, 266, 293, 327, 349, 350, 392, 404, 430, 453, 459, 515, 575, 603, 650, 656, 688, 712, 722, 730, 735, 744, 755, 822, 824, 846, 870, 878, 885, 914, 918, 925, 942, 967, 976, 978, 991, 1078, 1099, 1101, 1123, 1138, 1148, 1174, 1191, 1206, 1226, 1232, 1262, 1288, 1313, 1314, 1323, 1331, 1333, 1356, 1379, 1402, 1412, 1440, 1465, 1467, 1476, 1479, 1487, 1489, 1498, 1500, 1505, 1506, 1510, 1549, 1620, 1650, 1770, 3028, 3030, 3033, 3040, 3072, 3095, 3100, 3114, 3114, 3116, 3126, 3128, 3130, 3158, 3168, 3169, 3188, 3230, 3698
Zero-point energy: 198.1 kcal/mol
Entropy at 298.15 K (vibrations below 60 cm^-1 counted as 60): 630.0 J/(mol K)
Rotational constants (GHz): 0.867, 0.121, 0.111

**COC(=O)OB(O)c1nc(Cl)n(CC(F)(F)F)n1, C6H6BClF3N3O4**

Frequencies (harmonic, cm-1): 20, 32, 39, 51, 70, 73, 79, 136, 154, 184, 193, 203, 222, 239, 286, 327, 341, 368, 385, 450, 515, 524, 540, 551, 616, 657, 686, 708, 750, 764, 793, 826, 831, 857, 948, 953, 986, 1041, 1101, 1136, 1182, 1190, 1209, 1227, 1263, 1288, 1306, 1348, 1366, 1372, 1417, 1429, 1466, 1485, 1490, 1493, 1500, 1509, 1542, 1774, 3073, 3106, 3159, 3172, 3191, 3680
Zero-point energy: 95.6 kcal/mol
Entropy at 298.15 K (vibrations below 60 cm^-1 counted as 60): 568.0 J/(mol K)
Rotational constants (GHz): 0.637, 0.174, 0.142

**COC(=O)OB(O)c1nncc(NC(C)=O)n1, C7H9BN4O5**

Frequencies (harmonic, cm-1): 20, 32, 34, 52, 77, 78, 103, 110, 143, 164, 176, 194, 222, 289, 305, 331, 337, 399, 432, 490, 539, 568, 584, 603, 634, 657, 672, 702, 729, 767, 808, 820, 903, 949, 951, 995, 1002, 1026, 1054, 1063, 1085, 1134, 1176, 1191, 1231, 1244, 1257, 1319, 1348, 1400, 1410, 1437, 1465, 1479, 1487, 1494, 1498, 1509, 1528, 1576, 1602, 1790, 1818, 3054, 3069, 3126, 3155, 3181, 3186, 3258, 3605, 3822
Zero-point energy: 117.2 kcal/mol
Entropy at 298.15 K (vibrations below 60 cm^-1 counted as 60): 557.1 J/(mol K)
Rotational constants (GHz): 1.158, 0.214, 0.189